Calculated conformers of CC(=O)/C=C\C=C/CCO (isolated molecules, atoms numbered as in the SMILES, hydrogens last, ±0.004 eV)

conformer: shape | ΔE (eV)
- 1: C1-C2-C4-C5 -178°; C4-C5-C6-C7 -179°; C6-C7-C8-C9 96°; C7-C8-C9-O10 -65°; C8-C9-O10-H22 58° | 0.000
- 2: C1-C2-C4-C5 176°; C4-C5-C6-C7 177°; C6-C7-C8-C9 -90°; C7-C8-C9-O10 -59°; C8-C9-O10-H22 70° | 0.073
- 3: C1-C2-C4-C5 -175°; C4-C5-C6-C7 -178°; C6-C7-C8-C9 -96°; C7-C8-C9-O10 71°; C8-C9-O10-H22 -170° | 0.078
- 4: C1-C2-C4-C5 -180°; C4-C5-C6-C7 179°; C6-C7-C8-C9 -105°; C7-C8-C9-O10 -178°; C8-C9-O10-H22 64° | 0.079
- 5: C1-C2-C4-C5 180°; C4-C5-C6-C7 -180°; C6-C7-C8-C9 -112°; C7-C8-C9-O10 -174°; C8-C9-O10-H22 -68° | 0.084